Calculated geometry (isolated molecules, Å, at the energy minimum)

26
C10H13NO2
H -1.164 1.000 0.963
O -0.647 -2.372 2.929
H -1.340 -3.160 4.653
C -1.458 -2.249 4.075
H -1.763 -1.069 1.788
O 0.341 2.817 -2.814
C 1.009 -0.423 -1.208
H 1.578 -1.332 -1.342
C 0.207 -0.308 -0.074
C -0.728 -1.235 2.114
C -0.467 1.894 -0.831
N 0.847 -2.474 0.707
H 0.688 -3.123 1.477
C -0.530 0.869 0.098
C 1.084 0.596 -2.148
H 0.850 1.869 -4.590
H -2.510 -2.128 3.801
C 0.342 1.762 -1.960
H 1.020 3.636 -4.515
C 1.156 2.710 -3.966
H -1.152 -1.393 4.683
H -0.412 -0.342 2.669
H 1.715 0.472 -3.014
C 0.159 -1.419 0.904
H 2.207 2.598 -3.696
H -1.034 2.804 -0.701
SMILES: COCC(=N)c1ccc(OC)cc1